Computed molecules in contact (gas phase, best geometry found, against the relaxed molecules far apart, ±0.4 kJ/mol)

pair                                         interaction energy (kJ/mol)
thiophene (c1ccsc1) with formaldehyde (C=O)  -13

13
c1ccsc1 and C=O, interaction energy -13 kJ/mol
C 0.0363 1.4363 0.5943
C -0.5344 0.4779 1.4775
C -1.4261 -0.3441 0.8475
S -1.5757 0.0447 -0.8122
C -0.4374 1.3149 -0.6812
H 0.7647 2.1752 0.8882
H -0.2987 0.4040 2.5276
H -2.0063 -1.1454 1.2720
H -0.1706 1.8945 -1.5480
C 1.4046 -1.5674 -1.1320
O 2.1691 -1.1707 -1.9758
H 0.8150 -2.4861 -1.2766
H 1.2594 -1.0339 -0.1813